Conformers (computed, gas phase, atoms numbered as in the SMILES, hydrogens last, from a machine-learned potential, ±0.4 kJ/mol)

CS(=O)(=O)c1ccccc1OCc1ccc(Oc2ccccc2)s1:

conformer,shape,relative energy (kJ/mol)
1,C1-S2-C5-C6 119°; C9-C10-O11-C12 82°; C10-O11-C12-C13 171°; O11-C12-C13-C14 -97°; C15-C16-O17-C18 102°,0.00
2,C1-S2-C5-C6 119°; C9-C10-O11-C12 26°; C10-O11-C12-C13 61°; O11-C12-C13-C14 35°; C15-C16-O17-C18 102°,0.42
3,C1-S2-C5-C6 120°; C9-C10-O11-C12 81°; C10-O11-C12-C13 170°; O11-C12-C13-C14 -97°; C15-C16-O17-C18 -21°,3.84
4,C1-S2-C5-C6 -119°; C9-C10-O11-C12 -26°; C10-O11-C12-C13 -61°; O11-C12-C13-C14 -36°; C15-C16-O17-C18 -4°,4.96
5,C1-S2-C5-C6 120°; C9-C10-O11-C12 28°; C10-O11-C12-C13 59°; O11-C12-C13-C14 39°; C15-C16-O17-C18 177°,6.64

CS(=O)(=O)c1ccccc1SCc1ccncn1:

conformer,shape,relative energy (kJ/mol)
1,C1-S2-C5-C6 116°; C9-C10-S11-C12 99°; C10-S11-C12-C13 -37°; S11-C12-C13-C14 100°,0.00
2,C1-S2-C5-C6 114°; C9-C10-S11-C12 96°; C10-S11-C12-C13 166°; S11-C12-C13-C14 -84°,6.54
3,C1-S2-C5-C6 114°; C9-C10-S11-C12 96°; C10-S11-C12-C13 -59°; S11-C12-C13-C14 -78°,7.07
4,C1-S2-C5-C6 -113°; C9-C10-S11-C12 56°; C10-S11-C12-C13 68°; S11-C12-C13-C14 -94°,8.47

CS(=O)(=O)c1ccccc1Sc1ncon1:

conformer,shape,relative energy (kJ/mol)
1,C1-S2-C5-C6 -108°; C9-C10-S11-C12 41°; C10-S11-C12-N13 55°,0.00
2,C1-S2-C5-C6 -113°; C9-C10-S11-C12 67°; C10-S11-C12-N13 -173°,1.09
3,C1-S2-C5-C6 113°; C9-C10-S11-C12 106°; C10-S11-C12-N13 -20°,2.23

CS(=O)(=O)c1ccn(CN)c1CCc1ccccc1:

conformer,shape,relative energy (kJ/mol)
1,C1-S2-C5-C6 82°; C7-N8-C9-N10 71°; N8-C9-N10-H27 63°; N8-C11-C12-C13 101°; C11-C12-C13-C14 -57°,0.00
2,C1-S2-C5-C6 88°; C7-N8-C9-N10 -93°; N8-C9-N10-H27 -63°; N8-C11-C12-C13 94°; C11-C12-C13-C14 -61°,1.77

CS(=O)(=O)c1ccn(Cc2cnc[nH]2)n1:

conformer,shape,relative energy (kJ/mol)
1,C1-S2-C5-C6 110°; C7-N8-C9-C10 101°; N8-C9-C10-C11 -130°,0.00
2,C1-S2-C5-C6 -112°; C7-N8-C9-C10 -105°; N8-C9-C10-C11 131°,0.04
3,C1-S2-C5-C6 101°; C7-N8-C9-C10 -122°; N8-C9-C10-C11 124°,4.04

CS(=O)(=O)c1ccnc(B(O)O)c1:

conformer,shape,relative energy (kJ/mol)
1,C1-S2-C5-C6 98°; N8-C9-B10-O11 1°; C9-B10-O11-H19 0°; C9-B10-O12-H20 -180°; hydrogen bond O11-H···N8 2.25 Å,0.00
2,C1-S2-C5-C6 88°; N8-C9-B10-O11 -3°; C9-B10-O11-H19 1°; C9-B10-O12-H20 -2°; hydrogen bond O11-H···N8 2.21 Å,14.99
3,C1-S2-C5-C6 98°; N8-C9-B10-O11 -178°; C9-B10-O11-H19 -179°; C9-B10-O12-H20 180°,32.98